Isomers, computed (isolated molecules, 298.15 K, from a machine-learned potential, ±0.3 kcal/mol):

C6H9BrO2:

| isomer | enthalpy above the lowest of these (kcal/mol) |
| --- | --- |
| CC(=O)OC/C=C/CBr | 0.0 |
| COC(=O)C/C=C/CBr | 2.0 |
| O=C[C@H](Br)CC[C@@H]1CO1 | 28.0 |

C9H9ClFN3O3S:

| isomer | enthalpy above the lowest of these (kcal/mol) |
| --- | --- |
| O=S(=O)(c1nnc(/C=N/O)c(F)c1Cl)C1CCC1 | 0.0 |
| O=S(=O)(c1nnc(/C=N\O)c(F)c1Cl)C1CCC1 | 1.3 |